Reaction thermochemistry, calculated (isolated molecules, 298.15 K, machine-learned potential, ±0.7 kcal/mol):

{"reaction": "C=CCOc1cccc(S)c1 + Cl ⇌ CC(Cl)COc1cccc(S)c1", "type": "addition of hydrogen chloride to the C=C bond", "heat_of_reaction_kcal_per_mol": -18.4, "gibbs_energy_of_reaction_kcal_per_mol": -7.5}
{"reaction": "C=CCOc1cccc(S)c1 + Cl ⇌ Sc1cccc(OCCCCl)c1", "type": "addition of hydrogen chloride to the C=C bond", "heat_of_reaction_kcal_per_mol": -16.7, "gibbs_energy_of_reaction_kcal_per_mol": -5.6}
{"reaction": "C=CCOc1cccc(S)c1 + O ⇌ OCCCOc1cccc(S)c1", "type": "addition of water to the C=C bond", "heat_of_reaction_kcal_per_mol": -10.8, "gibbs_energy_of_reaction_kcal_per_mol": 0.9}
{"reaction": "C=CCOc1cccc(S)c1 + Br ⇌ CC(Br)COc1cccc(S)c1", "type": "addition of hydrogen bromide to the C=C bond", "heat_of_reaction_kcal_per_mol": -20.3, "gibbs_energy_of_reaction_kcal_per_mol": -9.3}
{"reaction": "C=CCOc1cccc(S)c1 + O[N+](=O)[O-] ⇌ C=CCOc1cc(S)ccc1[N+](=O)[O-] + O", "type": "nitration of the aromatic ring with nitric acid", "heat_of_reaction_kcal_per_mol": -25.3, "gibbs_energy_of_reaction_kcal_per_mol": -23.7}
{"reaction": "C=CCOc1cccc(S)c1 + ClCl ⇌ C=CC(Cl)Oc1cccc(S)c1 + Cl", "type": "chlorination of a saturated carbon", "heat_of_reaction_kcal_per_mol": -31.4, "gibbs_energy_of_reaction_kcal_per_mol": -30.6}
{"reaction": "C=CCOc1cccc(S)c1 + ClCl ⇌ C=CCOc1cc(S)ccc1Cl + Cl", "type": "chlorination of the aromatic ring", "heat_of_reaction_kcal_per_mol": -27.5, "gibbs_energy_of_reaction_kcal_per_mol": -27.3}
{"reaction": "C=CCOc1cccc(S)c1 + [H][H] ⇌ CCCOc1cccc(S)c1", "type": "hydrogenation of the C=C bond", "heat_of_reaction_kcal_per_mol": -31.9, "gibbs_energy_of_reaction_kcal_per_mol": -23.3}
{"reaction": "C=CCOc1cccc([N+](=O)[O-])c1 + [H][H] ⇌ CCCOc1cccc([N+](=O)[O-])c1", "type": "hydrogenation of the C=C bond", "heat_of_reaction_kcal_per_mol": -32.1, "gibbs_energy_of_reaction_kcal_per_mol": -23.3}
{"reaction": "C=CCOc1cccc([N+](=O)[O-])c1 + O[N+](=O)[O-] ⇌ C=CCOc1ccc([N+](=O)[O-])c([N+](=O)[O-])c1 + O", "type": "nitration of the aromatic ring with nitric acid", "heat_of_reaction_kcal_per_mol": -19.8, "gibbs_energy_of_reaction_kcal_per_mol": -17.9}
{"reaction": "C=CCOc1cccc([N+](=O)[O-])c1 + O ⇌ O=[N+]([O-])c1cccc(OCCCO)c1", "type": "addition of water to the C=C bond", "heat_of_reaction_kcal_per_mol": -10.6, "gibbs_energy_of_reaction_kcal_per_mol": 0.8}
{"reaction": "C=CCOc1cccc([N+](=O)[O-])c1 + BrBr ⇌ O=[N+]([O-])c1cccc(OCC(Br)CBr)c1", "type": "addition of bromine to the C=C bond", "heat_of_reaction_kcal_per_mol": -28.8, "gibbs_energy_of_reaction_kcal_per_mol": -16.5}
{"reaction": "C=CCOc1cccc([N+](=O)[O-])c1 + C=CC=C ⇌ O=[N+]([O-])c1cccc(OCC2CC=CCC2)c1", "type": "Diels-Alder reaction with 1,3-butadiene", "heat_of_reaction_kcal_per_mol": -41.6, "gibbs_energy_of_reaction_kcal_per_mol": -26.2}
{"reaction": "C=CCOc1cccc([N+](=O)[O-])c1 + Br ⇌ CC(Br)COc1cccc([N+](=O)[O-])c1", "type": "addition of hydrogen bromide to the C=C bond", "heat_of_reaction_kcal_per_mol": -19.6, "gibbs_energy_of_reaction_kcal_per_mol": -8.4}
{"reaction": "C=CCOc1cccc([N+](=O)[O-])c1 + O ⇌ CC(O)COc1cccc([N+](=O)[O-])c1", "type": "addition of water to the C=C bond", "heat_of_reaction_kcal_per_mol": -14.7, "gibbs_energy_of_reaction_kcal_per_mol": -3.2}
{"reaction": "C=CCOc1cccc([N+](=O)[O-])c1 + O[N+](=O)[O-] ⇌ C=CCOc1cccc([N+](=O)[O-])c1[N+](=O)[O-] + O", "type": "nitration of the aromatic ring with nitric acid", "heat_of_reaction_kcal_per_mol": -16.9, "gibbs_energy_of_reaction_kcal_per_mol": -14.8}